## Reaction energies, calculated (isolated molecules, 298.15 K, from a machine-learned potential, ±0.9 kcal/mol)

| reaction | reaction enthalpy (kcal/mol) | ΔG (kcal/mol) |
| --- | --- | --- |
| COC(=O)CC(=O)c1cccc(NC(C)=O)c1 + O[N+](=O)[O-] (nitric acid) → COC(=O)CC(=O)c1ccc([N+](=O)[O-])c(NC(C)=O)c1 + O (water) | -29.7 | -27.7 |
| COC(=O)CC(=O)c1cccc(NC(C)=O)c1 + ClCl (chlorine) → COC(=O)CC(=O)c1ccc(Cl)c(NC(C)=O)c1 + Cl (hydrogen chloride) | -30.5 | -29.7 |
| COC(=O)CC(=O)c1cccc(NC(C)=O)c1 + C#N (hydrogen cyanide) → COC(=O)CC(O)(C#N)c1cccc(NC(C)=O)c1 | -10.7 | 0.9 |
| COC(=O)CC(=O)c1cccc(NC(C)=O)c1 + O (water) → COC(=O)CC(O)(O)c1cccc(NC(C)=O)c1 | -7.0 | 5.0 |
| COC(=O)CC(=O)c1cccc(S(C)(=O)=O)c1 + ClCl (chlorine) → CS(=O)(=O)c1cccc(C(=O)CC(=O)OCCl)c1 + Cl (hydrogen chloride) | -28.6 | -27.5 |
| COC(=O)CC(=O)c1cccc(S(C)(=O)=O)c1 + C (methane) → CC(=O)c1cccc(S(C)(=O)=O)c1 + COC(C)=O (methyl acetate) | 0.1 | -3.6 |
| COC(=O)CC(=O)c1cccc(S(C)(=O)=O)c1 + ClCl (chlorine) → COC(=O)CC(=O)c1ccc(Cl)c(S(C)(=O)=O)c1 + Cl (hydrogen chloride) | -25.5 | -24.8 |
| COC(=O)CC(=O)c1cccc(S(C)(=O)=O)c1 + CO (methanol) → COC(=O)CC(O)(OC)c1cccc(S(C)(=O)=O)c1 | -12.5 | 0.8 |
| COC(=O)CC(=O)c1cccc(S)c1 + O (water) → CO (methanol) + O=C(O)CC(=O)c1cccc(S)c1 | 5.2 | 4.1 |
| COC(=O)CC(=O)c1cccc(S)c1 + C#N (hydrogen cyanide) → COC(=O)CC(O)(C#N)c1cccc(S)c1 | -11.1 | 0.5 |
| COC(=O)CC(=O)c1cccc(S)c1 + [H][H] (hydrogen) → COC(=O)CC(O)c1cccc(S)c1 | -15.8 | -6.5 |
| COC(=O)CC(=O)c1cccc(S)c1 + O[N+](=O)[O-] (nitric acid) → COC(=O)CC(=O)c1cccc(S)c1[N+](=O)[O-] + O (water) | -21.8 | -19.9 |
| COC(=O)CC(=O)c1cccc(SC)c1 + ClCl (chlorine) → CSc1cccc(C(=O)CC(=O)OCCl)c1 + Cl (hydrogen chloride) | -27.7 | -26.6 |
| COC(=O)CC(=O)c1cccc(SC)c1 + C (methane) → COC(=O)CC=O + CSc1cccc(C)c1 | 12.0 | 7.4 |
| COC(=O)CC(=O)c1cccc(SC)c1 + ClCl (chlorine) → COC(=O)CC(=O)c1ccc(Cl)c(SC)c1 + Cl (hydrogen chloride) | -29.4 | -28.4 |
| COC(=O)CC(=O)c1cccc(SC)c1 + O[N+](=O)[O-] (nitric acid) → COC(=O)CC(=O)c1cccc(SC)c1[N+](=O)[O-] + O (water) | -19.7 | -18.1 |
| COC(=O)c1cccc(C(=O)CC(=O)O)c1 + O[N+](=O)[O-] (nitric acid) → COC(=O)c1cc(C(=O)CC(=O)O)ccc1[N+](=O)[O-] + O (water) | -21.6 | -20.5 |
| COC(=O)c1cccc(C(=O)CC(=O)O)c1 + CO (methanol) → COC(=O)c1cccc(C(O)(CC(=O)O)OC)c1 | -11.7 | 1.8 |
| COC(=O)c1cccc(C(=O)CC(=O)O)c1 + CN (methylamine) → CN=C(CC(=O)O)c1cccc(C(=O)OC)c1 + O (water) | -2.0 | -0.4 |
| COC(=O)c1cccc(C(=O)CC(=O)O)c1 + ClCl (chlorine) → COC(=O)c1ccc(Cl)c(C(=O)CC(=O)O)c1 + Cl (hydrogen chloride) | -25.2 | -24.5 |
| COC(=O)c1cccc(C(=O)CC(C)(C)C)c1 + O[N+](=O)[O-] (nitric acid) → COC(=O)c1cc(C(=O)CC(C)(C)C)cc([N+](=O)[O-])c1 + O (water) | -28.3 | -26.6 |
| COC(=O)c1cccc(C(=O)CC(C)(C)C)c1 + C (methane) → COC=O (methyl formate) + Cc1cccc(C(=O)CC(C)(C)C)c1 | 9.8 | 6.9 |
| COC(=O)c1cccc(C(=O)CC(C)(C)C)c1 + C (methane) → CC(C)(C)CC=O + COC(=O)c1cccc(C)c1 | 9.9 | 6.3 |
| COC(=O)c1cccc(C(=O)CC(C)(C)C)c1 + ClCl (chlorine) → COC(=O)c1cccc(C(=O)C(Cl)C(C)(C)C)c1 + Cl (hydrogen chloride) | -26.6 | -25.7 |